Relaxed molecules: calculated positions (Å); atoms in the order of the SMILES, hydrogens last

Oc1cccc(-c2ccc(C(F)(F)F)cc2)c1

O1: at (-2.625, -3.719, -0.383)
C2: at (-2.537, -2.360, -0.450)
C3: at (-3.626, -1.555, -0.768)
C4: at (-3.459, -0.176, -0.824)
C5: at (-2.222, 0.398, -0.569)
C6: at (-1.128, -0.411, -0.251)
C7: at (0.195, 0.189, 0.027)
C8: at (1.014, -0.325, 1.035)
C9: at (2.257, 0.236, 1.297)
C10: at (2.694, 1.323, 0.550)
C11: at (4.012, 1.968, 0.852)
F12: at (3.867, 3.042, 1.645)
F13: at (4.626, 2.392, -0.259)
F14: at (4.849, 1.135, 1.478)
C15: at (1.891, 1.848, -0.457)
C16: at (0.650, 1.283, -0.714)
C17: at (-1.295, -1.794, -0.192)
H18: at (-3.525, -3.985, -0.583)
H19: at (-4.592, -2.002, -0.968)
H20: at (-4.307, 0.452, -1.058)
H21: at (-2.110, 1.473, -0.589)
H22: at (0.669, -1.159, 1.630)
H23: at (2.880, -0.167, 2.081)
H24: at (2.239, 2.685, -1.044)
H25: at (0.039, 1.676, -1.514)
H26: at (-0.461, -2.446, 0.029)

CC(=O)OC[C@H](Br)[N+](=O)[O-]

C1: at (0.737, 1.291, 2.202)
C2: at (0.939, 0.359, 1.050)
O3: at (1.537, -0.683, 1.071)
O4: at (0.337, 0.838, -0.069)
C5: at (0.477, 0.022, -1.230)
C6: at (-0.472, -1.151, -1.153)
Br7: at (-0.361, -2.184, -2.766)
N8: at (-1.880, -0.644, -0.992)
O9: at (-2.496, -1.071, -0.029)
O10: at (-2.285, 0.165, -1.806)
H11: at (-0.326, 1.363, 2.421)
H12: at (1.272, 0.915, 3.066)
H13: at (1.089, 2.285, 1.937)
H14: at (1.493, -0.356, -1.316)
H15: at (0.220, 0.653, -2.075)
H16: at (-0.284, -1.804, -0.312)